**Tautomeric equilibria (calculated, gas phase, 298.15 K, machine-learned potential, ±0.6 kcal/mol)**

tautomer A,tautomer B,ΔH (A to B) (kcal/mol),ΔG (A to B) (kcal/mol),B at equilibrium (%)
CCc1ncccc1C(C)(C)C,CC=C1NC=CC=C1C(C)(C)C,20.3,19.8,<1
O=C(Cc1ccc(F)cc1)B(O)O,OB(O)C(O)=Cc1ccc(F)cc1,1.3,1.5,7
CC(=O)Nc1ccc2cn[nH]c2c1,CC(O)=Nc1ccc2cn[nH]c2c1,11.3,11.7,<1
CC(=O)Nc1ccc2cn[nH]c2c1,C=C(O)Nc1ccc2c[nH]nc2c1,29.1,30.0,<1
CC(=O)Nc1ccc2cn[nH]c2c1,CC(O)=Nc1ccc2c[nH]nc2c1,14.9,15.6,<1
CC(=O)Nc1ccc2cn[nH]c2c1,CC(=O)N=c1ccc2c[nH][nH]c-2c1,41.2,41.4,<1
CC(=O)OC=COCc1ccccc1,C=C(O)OC=COCc1ccccc1,24.9,25.2,<1